Computed conformers (isolated molecules, atoms numbered as in the SMILES, hydrogens last, from a machine-learned potential, ±0.1 kcal/mol):

COC(=O)c1cccc(S(=O)(=O)NCCO)c1:

conformer,shape,ΔE (kcal/mol)
1,C1-O2-C3-O4 0°; O2-C3-C5-C6 -179°; C8-C9-S10-O11 -17°; C9-S10-N13-C14 -64°; S10-N13-C14-C15 -175°,0.00
2,C1-O2-C3-O4 0°; O2-C3-C5-C6 3°; C8-C9-S10-O11 -22°; C9-S10-N13-C14 65°; S10-N13-C14-C15 171°,0.17
3,C1-O2-C3-O4 0°; O2-C3-C5-C6 -2°; C8-C9-S10-O11 149°; C9-S10-N13-C14 64°; S10-N13-C14-C15 175°,0.39
4,C1-O2-C3-O4 1°; O2-C3-C5-C6 179°; C8-C9-S10-O11 -161°; C9-S10-N13-C14 64°; S10-N13-C14-C15 -179°,0.51
5,C1-O2-C3-O4 0°; O2-C3-C5-C6 -179°; C8-C9-S10-O11 -19°; C9-S10-N13-C14 -61°; S10-N13-C14-C15 -156°,0.86

COC(=O)Oc1nnc(OC(F)(F)F)c(Br)c1C(C)=O:

conformer,shape,ΔE (kcal/mol)
1,C1-O2-C3-O4 0°; O2-C3-O5-C6 -180°; C3-O5-C6-N7 -126°; N8-C9-O10-C11 1°; C9-O10-C11-F12 -62°,0.00
2,C1-O2-C3-O4 -1°; O2-C3-O5-C6 -179°; C3-O5-C6-N7 -85°; N8-C9-O10-C11 1°; C9-O10-C11-F12 -62°,0.81
3,C1-O2-C3-O4 0°; O2-C3-O5-C6 176°; C3-O5-C6-N7 -77°; N8-C9-O10-C11 0°; C9-O10-C11-F12 -180°,0.82

CN[C@]1(Br)CC[C@H]2CCCC[C@H]2[C@H]1O[C@H]1CC[C@H]2CCC[C@H]2C1:

conformer,shape,ΔE (kcal/mol)
1,C1-N2-C3-Br4 63°; C12-C13-O14-C15 -109°; C13-O14-C15-C16 70°; N2 on C3 equatorial; Br4 on C3 axial; C8 on C7 equatorial; C11 on C12 axial; O14 on C13 equatorial; C6 on C7 axial; C13 on C12 equatorial; O14 on C15 axial; C19 on C18 equatorial; C21 on C22 axial,0.00
2,C1-N2-C3-Br4 62°; C12-C13-O14-C15 -78°; C13-O14-C15-C16 104°; N2 on C3 equatorial; Br4 on C3 axial; C8 on C7 equatorial; C11 on C12 axial; O14 on C13 equatorial; C6 on C7 axial; C13 on C12 equatorial; O14 on C15 axial; C19 on C18 equatorial; C21 on C22 axial,0.18
3,C1-N2-C3-Br4 63°; C12-C13-O14-C15 -51°; C13-O14-C15-C16 177°; N2 on C3 equatorial; Br4 on C3 axial; C8 on C7 equatorial; C11 on C12 axial; O14 on C13 equatorial; C6 on C7 axial; C13 on C12 equatorial; O14 on C15 axial; C19 on C18 equatorial; C21 on C22 axial,0.95
4,C1-N2-C3-Br4 64°; C12-C13-O14-C15 -51°; C13-O14-C15-C16 179°; N2 on C3 equatorial; Br4 on C3 axial; C8 on C7 equatorial; C11 on C12 axial; O14 on C13 equatorial; C6 on C7 axial; C13 on C12 equatorial; O14 on C15 axial; C19 on C18 equatorial; C21 on C22 axial,1.28
5,C1-N2-C3-Br4 63°; C12-C13-O14-C15 -64°; C13-O14-C15-C16 180°,2.81

CN[C@]1(Br)CC[C@H]2CCCC[C@H]2[C@H]1O[C@H]1CC[C@@H]2CCC[C@H]2C1:

conformer,shape,ΔE (kcal/mol)
1,C1-N2-C3-Br4 62°; C12-C13-O14-C15 -63°; C13-O14-C15-C16 172°; N2 on C3 equatorial; Br4 on C3 axial; C8 on C7 equatorial; C11 on C12 axial; O14 on C13 equatorial; C6 on C7 axial; C13 on C12 equatorial; O14 on C15 equatorial; C19 on C18 equatorial; C21 on C22 equatorial,0.00
2,C1-N2-C3-Br4 62°; C12-C13-O14-C15 -68°; C13-O14-C15-C16 165°; N2 on C3 equatorial; Br4 on C3 axial; C8 on C7 equatorial; C11 on C12 axial; O14 on C13 equatorial; C6 on C7 axial; C13 on C12 equatorial; O14 on C15 equatorial; C19 on C18 equatorial; C21 on C22 equatorial,0.05
3,C1-N2-C3-Br4 63°; C12-C13-O14-C15 -105°; C13-O14-C15-C16 75°; N2 on C3 equatorial; Br4 on C3 axial; C8 on C7 equatorial; C11 on C12 axial; O14 on C13 equatorial; C6 on C7 axial; C13 on C12 equatorial; O14 on C15 equatorial; C19 on C18 equatorial; C21 on C22 equatorial,0.85
4,C1-N2-C3-Br4 63°; C12-C13-O14-C15 -76°; C13-O14-C15-C16 -37°; N2 on C3 equatorial; Br4 on C3 axial; C8 on C7 equatorial; C11 on C12 axial; O14 on C13 equatorial; C6 on C7 axial; C13 on C12 equatorial; O14 on C15 equatorial; C19 on C18 equatorial; C21 on C22 equatorial,3.28
5,C1-N2-C3-Br4 62°; C12-C13-O14-C15 -78°; C13-O14-C15-C16 109°,4.75

CN[C@]1(Br)CC[C@H]2CCCC[C@@H]2[C@@H]1O[C@@H]1CC[C@@H]2CCC[C@@H]2C1:

conformer,shape,ΔE (kcal/mol)
1,C1-N2-C3-Br4 -53°; C12-C13-O14-C15 147°; C13-O14-C15-C16 -67°,0.00
2,C1-N2-C3-Br4 70°; C12-C13-O14-C15 133°; C13-O14-C15-C16 -86°,3.06
3,C1-N2-C3-Br4 61°; C12-C13-O14-C15 85°; C13-O14-C15-C16 -161°,3.95
4,C1-N2-C3-Br4 -50°; C12-C13-O14-C15 141°; C13-O14-C15-C16 -109°,6.28
5,C1-N2-C3-Br4 -66°; C12-C13-O14-C15 -65°; C13-O14-C15-C16 -107°,6.43

C[S@](=O)/N=C/C=C/Cl:

conformer,shape,ΔE (kcal/mol)
1,C1-S2-N4-C5 122°; N4-C5-C6-C7 179°,0.00
2,C1-S2-N4-C5 122°; N4-C5-C6-C7 -5°,2.29
3,C1-S2-N4-C5 -131°; N4-C5-C6-C7 -179°,5.85

14
C[S@](=O)/N=C/C=C/Cl conformer 1, 0.00 kcal/mol
C 1.8081 2.1421 -0.1705
S 1.4809 0.9497 1.1266
O 2.3154 -0.2286 0.8333
N -0.1294 0.6943 0.6268
C -0.4004 -0.5212 0.3264
C -1.7425 -0.8970 -0.0772
C -2.0088 -2.1644 -0.4041
Cl -3.5628 -2.6911 -0.8967
H 1.1093 2.9687 -0.0742
H 2.8317 2.4806 -0.0335
H 1.6934 1.6366 -1.1268
H 0.3734 -1.2920 0.3590
H -2.5045 -0.1314 -0.1073
H -1.2639 -2.9463 -0.3818

14
C[S@](=O)/N=C/C=C/Cl conformer 2, 2.29 kcal/mol
C 0.2860 -0.8435 -2.4647
S 0.6104 -1.6885 -0.9179
O -0.5616 -2.5399 -0.6538
N 0.5413 -0.2575 0.0022
C -0.3412 -0.2649 0.9298
C -0.5016 0.8581 1.8540
C 0.3220 1.9083 1.8382
Cl 0.1521 3.2292 2.9163
H 0.3171 -1.5978 -3.2464
H 1.0511 -0.0885 -2.6233
H -0.7034 -0.3965 -2.3988
H -1.0082 -1.1205 1.0480
H -1.3115 0.8106 2.5680
H 1.1477 1.9913 1.1483

14
C[S@](=O)/N=C/C=C/Cl conformer 3, 5.85 kcal/mol
C 0.0044 -2.4199 -1.4497
S -1.1717 -1.1049 -1.1638
O -1.6447 -0.6766 -2.4822
N 0.0548 0.0224 -0.6904
C -0.2220 0.6208 0.4084
C 0.6699 1.6308 0.9477
C 0.3709 2.2313 2.1029
Cl 1.3633 3.4281 2.8177
H 0.7141 -2.0636 -2.1922
H 0.5028 -2.6686 -0.5150
H -0.5567 -3.2729 -1.8237
H -1.1295 0.3980 0.9786
H 1.5646 1.8729 0.3922
H -0.5202 2.0024 2.6693